Computed enthalpies of homolysis (isolated molecules, 298.15 K, ±2 kJ/mol)

CN=C(CNC(C)=O)OC

bond	radicals formed	enthalpy of homolysis (kJ/mol)
N-H	CN=C(C[N]C(C)=O)OC + [H] (hydrogen atom)	454.9
C-H	[CH2]OC(CNC(C)=O)=NC + [H] (hydrogen atom)	413.4
C-H	[CH2]C(=O)NCC(=NC)OC + [H] (hydrogen atom)	412.0
C-N	CN=C(C[NH])OC + C[C]=O (acetyl radical)	406.6
C-O	CN=[C]CNC(C)=O + C[O] (methoxy radical)	395.2
C-H	[CH2]N=C(CNC(C)=O)OC + [H] (hydrogen atom)	374.4
C-C	CN=C(CN[C]=O)OC + [CH3] (methyl radical)	372.4
C-N	[CH2]C(=NC)OC + CC([NH])=O	366.7
C-C	CN=[C]OC + [CH2]NC(C)=O	360.1
C-H	CN=C([CH]NC(C)=O)OC + [H] (hydrogen atom)	344.1
C-N	[CH3] (methyl radical) + COC(=[N])CNC(C)=O	332.0
C-O	CN=C([O])CNC(C)=O + [CH3] (methyl radical)	292.0

CN=C(CO)OC

bond	radicals formed	enthalpy of homolysis (kJ/mol)
O-H	CN=C(C[O])OC + [H] (hydrogen atom)	445.0
C-H	[CH2]OC(CO)=NC + [H] (hydrogen atom)	411.4
C-O	CN=[C]CO + C[O] (methoxy radical)	392.5
C-H	[CH2]N=C(CO)OC + [H] (hydrogen atom)	375.3
C-C	CN=[C]OC + [CH2]O	371.7
C-O	[CH2]C(=NC)OC + [OH] (hydroxyl radical)	358.4
C-H	CN=C([CH]O)OC + [H] (hydrogen atom)	347.2
C-N	[CH3] (methyl radical) + COC(=[N])CO	330.2
C-O	CN=C([O])CO + [CH3] (methyl radical)	288.5

CN=C(COC(C)=O)OC

bond	radicals formed	enthalpy of homolysis (kJ/mol)
C-O	CN=C(C[O])OC + C[C]=O (acetyl radical)	416.6
C-H	[CH2]OC(COC(C)=O)=NC + [H] (hydrogen atom)	415.4
C-H	[CH2]C(=O)OCC(=NC)OC + [H] (hydrogen atom)	413.3
C-C	CN=C(CO[C]=O)OC + [CH3] (methyl radical)	398.0
C-O	CN=[C]COC(C)=O + C[O] (methoxy radical)	393.0
C-H	CN=C([CH]OC(C)=O)OC + [H] (hydrogen atom)	377.2
C-C	CN=[C]OC + [CH2]OC(C)=O	376.6
C-H	[CH2]N=C(COC(C)=O)OC + [H] (hydrogen atom)	374.6
C-N	[CH3] (methyl radical) + COC(=[N])COC(C)=O	332.4
C-O	[CH2]C(=NC)OC + CC([O])=O	329.8
C-O	CN=C([O])COC(C)=O + [CH3] (methyl radical)	292.6